## Reaction energies (calculated, isolated molecules, 298.15 K, from a machine-learned potential, ±3 kJ/mol)

reaction: ΔH (kJ/mol); ΔG (kJ/mol)
- OCCOc1cccc(O)c1 + C = CCO + COc1cccc(O)c1: 26.2; 17.3
- OCCOc1cccc(O)c1 = C=COc1cccc(O)c1 + O: 35.8; -11.6